## Calculated enthalpies of isomers (isolated molecules, 298.15 K, machine-learned potential, ±0.3 kcal/mol)

### C12H24BNO4

| isomer | enthalpy above the lowest of these (kcal/mol) |
| --- | --- |
| CO[C@](C)(CB(O)O)[C@@H]1CCC[C@H]1CCC(N)=O | 0.0 |
| CO[C@](C)(CB(O)O)[C@@H]1CCC[C@@H]1CCC(N)=O | 6.8 |
| CO[C@](C)(CB(O)O)[C@H]1CCC[C@@H]1CCC(N)=O | 7.7 |
| CO[C@](C)(CB(O)O)[C@H]1CCC[C@H]1CCC(N)=O | 9.6 |

### C17H19NO3

| isomer | enthalpy above the lowest of these (kcal/mol) |
| --- | --- |
| C#C[C@H]1C[C@@H](NC(=O)c2ccccc2)CCC[C@H]1C(=O)O | 0.0 |
| C#C[C@H]1C[C@@H](NC(=O)c2ccccc2)CCC[C@@H]1C(=O)O | 0.2 |
| C#C[C@H]1C[C@H](NC(=O)c2ccccc2)CCC[C@@H]1C(=O)O | 0.5 |
| C#C[C@H]1C[C@H](NC(=O)c2ccccc2)CCC[C@H]1C(=O)O | 1.6 |

### C5H8O2

| isomer | enthalpy above the lowest of these (kcal/mol) |
| --- | --- |
| C=COC(=O)CC | 0.0 |
| C/C=C/[C@H](O)C=O | 14.3 |
| CC(=O)[C@H]1CCO1 | 22.0 |
| C#CC(CO)CO | 41.0 |